Computed acidities (isolated molecules, 298.15 K, ±1.9 kJ/mol):

**CN1CC(N)CC1=O**

ion formed	atom	deprotonation enthalpy (kJ/mol)
CN1CC(N)[CH-]C1=O	C	1550.8
CN1CC([NH-])CC1=O	N	1604.4

**CN1CC(O)CC1=O**

ion formed	atom	deprotonation enthalpy (kJ/mol)
CN1CC([O-])CC1=O	O	1520.2
CN1CC(O)[CH-]C1=O	C	1526.1

**CN1CC(S(C)(=O)=O)CC1=O**

ion formed	atom	deprotonation enthalpy (kJ/mol)
CN1CC(S(C)(=O)=O)[CH-]C1=O	C	1480.5
[CH2-]S(=O)(=O)C1CC(=O)N(C)C1	C	1498.1
CN1C[C-](S(C)(=O)=O)CC1=O	C	1503.5